Computed electron affinities of radicals (gas phase, 298.15 K, machine-learned potential, ±2 kJ/mol)

radical: anion, electron affinity (kJ/mol)
- O=C[C]1CN([N+](=O)[O-])CCO1: O=C[C-]1CN([N+](=O)[O-])CCO1, 203
- [NH]Cc1ccc2cccc(Br)c2c1: [NH-]Cc1ccc2cccc(Br)c2c1, 127
- CC(C)C1CCC[N]1: CC(C)C1CCC[N-]1, 79
- [CH2]C(=O)OCCO: [CH2-]C(=O)OCCO, 213
- CC(=O)OCC[O]: CC(=O)OCC[O-], 218
- O=C1OCC[C]1CCO: O=C1OCC[C-]1CCO, 193
- [O]CCC1CCOC1=O: O=C1OCCC1CC[O-], 220
- [CH2]S(=O)(=O)c1cccc([N+](=O)[O-])n1: [CH2-]S(=O)(=O)c1cccc([N+](=O)[O-])n1, 271
- [CH2]C(=O)N(C)c1nnns1: [CH2-]C(=O)N(C)c1nnns1, 274